**Calculated binding of pairs of molecules (isolated molecules, best geometry found, against the relaxed molecules far apart, machine-learned potential, ±0.4 kJ/mol)**

| pair | interaction energy (kJ/mol) | closest contact |
| --- | --- | --- |
| CCl with OO | -20.5 | Cl···H 2.36 Å |
| CN(C)C with c1ccc2ccccc2c1 | -16.9 | H···H 2.52 Å |